Calculated positions (Å) and forces (eV/Å, ±0.009), distorted molecules. Atoms in the order of the SMILES, hydrogens last

C[S@@](=O)NC(=S)NN

Energy above the relaxed shape: 0.173 eV

atom x y z Fx Fy Fz
C1 2.295 -1.223 -0.276 -0.200 0.818 -0.684
S2 0.611 -1.850 -0.306 -0.136 0.762 -0.234
O3 0.443 -2.634 0.911 0.028 -0.449 0.436
N4 -0.165 -0.349 0.140 0.256 -1.551 1.500
C5 -0.549 0.533 -0.760 -1.191 1.919 0.463
S6 0.004 0.638 -2.301 0.205 -0.127 -0.716
N7 -1.439 1.478 -0.280 0.462 -1.096 1.096
N8 -1.938 1.425 1.041 0.475 -1.279 -1.094
H9 2.362 -0.377 -1.023 -0.045 -0.980 0.874
H10 2.462 -0.891 0.754 0.174 -0.110 -0.276
H11 2.927 -2.064 -0.573 0.009 0.213 0.162
H12 -0.618 -0.383 1.080 0.433 0.129 -1.093
H13 -1.732 2.187 -0.892 -0.259 0.767 -0.836
H14 -1.738 2.242 1.552 0.402 1.073 0.426
H15 -2.921 1.265 1.026 -0.615 -0.089 -0.020

CC(=O)ON(C(=O)O)P(C)C

Energy above the relaxed shape: 5.443 eV

atom x y z Fx Fy Fz
C1 -2.013 2.749 0.853 -0.826 -1.141 -3.613
C2 -0.993 1.643 0.746 -0.514 -1.746 4.623
O3 -0.536 0.992 1.796 -1.974 3.318 -5.171
O4 -0.768 1.417 -0.562 2.971 -2.665 2.254
N5 0.220 0.227 -0.414 0.290 0.010 -1.934
C6 1.696 0.481 -0.284 -7.604 0.981 -1.553
O7 2.317 -0.478 -0.387 4.288 -3.301 0.305
O8 1.947 1.743 -0.275 -25.260 -5.444 -1.771
P9 -0.698 -1.389 -0.441 2.341 1.369 1.263
C10 0.166 -2.349 -1.831 -0.123 3.553 -0.362
C11 0.291 -2.076 1.108 -3.718 -1.209 -3.671
H12 -3.067 2.527 0.402 2.200 0.104 0.396
H13 -2.173 2.996 1.800 -0.526 0.799 4.104
H14 -1.572 3.607 0.377 -0.139 0.444 -0.532
H15 2.653 1.945 -0.213 25.937 6.980 2.250
H16 1.233 -2.311 -1.707 0.403 -0.027 -0.061
H17 -0.140 -1.904 -2.823 0.434 -0.100 1.115
H18 -0.175 -3.309 -1.886 -0.931 -2.684 0.324
H19 0.009 -3.110 1.025 0.079 -0.591 0.764
H20 0.166 -1.593 1.990 -1.445 1.261 2.525
H21 1.247 -1.938 0.884 4.120 0.090 -1.257

Nc1ccc(NC(=O)NBr)cc1

Energy above the relaxed shape: 11.335 eV

atom x y z Fx Fy Fz
N1 2.081 -2.079 2.458 -8.293 -9.523 -7.579
C2 1.259 -1.552 1.317 5.514 6.088 8.975
C3 1.278 -0.050 1.663 -2.442 1.092 -5.536
C4 0.607 0.886 0.725 -1.469 -12.495 -0.737
C5 -0.213 0.215 -0.309 -0.229 -3.485 -0.657
N6 -1.185 0.866 -1.355 6.599 -5.326 7.737
C7 -1.110 2.140 -1.484 -14.479 -26.580 -26.463
O8 -0.814 2.723 -0.771 16.377 30.371 32.538
N9 -1.950 2.455 -2.428 -6.765 6.647 -6.155
Br10 -3.468 1.449 -3.209 1.512 0.503 0.787
C11 -0.171 -1.356 -0.409 1.853 6.435 3.182
C12 0.511 -2.196 0.463 -1.068 0.050 -2.074
H13 2.714 -1.698 2.909 7.174 5.761 4.529
H14 2.382 -3.108 2.315 -0.879 2.326 0.293
H15 1.875 0.607 2.282 0.604 -1.412 0.862
H16 0.605 1.810 0.629 0.489 8.459 0.336
H17 -1.502 0.292 -1.975 -2.060 -4.148 -4.543
H18 -2.456 3.369 -2.080 1.307 -2.240 -1.360
H19 -0.812 -1.725 -1.033 -3.511 -2.154 -3.827
H20 0.530 -3.264 0.431 -0.235 -0.370 -0.306